Isomers (computed, isolated molecules, 298.15 K):

C16H22N2O (±1.2 kJ/mol):

| isomer | enthalpy above the lowest of these (kJ/mol) |
| --- | --- |
| O=C(N[C@H]1CCC[C@H]2CCC[C@H]2C1)c1ccccn1 | 0.0 |
| O=C(N[C@H]1CCC[C@H]2CCC[C@@H]2C1)c1ccccn1 | 3.2 |
| O=C(N[C@H]1CCC[C@@H]2CCC[C@H]2C1)c1ccccn1 | 4.7 |
| O=C(N[C@H]1CCC[C@@H]2CCC[C@@H]2C1)c1ccccn1 | 8.2 |

C17H20N2O2S2 (±4 kJ/mol):

| isomer | enthalpy above the lowest of these (kJ/mol) |
| --- | --- |
| CN[C@H]1NC[C@]2(C#Cc3cccc(C(=O)O)c3)[C@@H](SC)CS[C@H]12 | 0.0 |
| C[C@H](C#C[C@H]1CNCS1)O[C@H]1C[C@]1(/C=N/O)Sc1ccccc1 | 353.6 |

C13H13N5O3S (±1.3 kJ/mol):

| isomer | enthalpy above the lowest of these (kJ/mol) |
| --- | --- |
| C#Cc1cn(CCCS(=O)(=O)c2cncc(/C=N/O)c2)nn1 | 0.0 |
| C#Cc1cn(CCCS(=O)(=O)c2cncc(/C=N\O)c2)nn1 | 6.1 |

C15H14F3N3O2 (±1.4 kJ/mol):

| isomer | enthalpy above the lowest of these (kJ/mol) |
| --- | --- |
| CC(=O)[C@H]1CC[C@H](OC(F)(F)F)c2cc3cccnc3nc2N1 | 0.0 |
| CC(=O)[C@H]1CC[C@@H](OC(F)(F)F)c2cc3cccnc3nc2N1 | 4.1 |

C17H24N2S2 (±1.3 kJ/mol):

| isomer | enthalpy above the lowest of these (kJ/mol) |
| --- | --- |
| CCC[C@H]1CSCCCC[C@H]1Cc1cncc2cnsc12 | 0.0 |
| CCC[C@H]1CSCCCC[C@@H]1Cc1cncc2cnsc12 | 1.7 |

C3H4N4O4S (±2 kJ/mol):

| isomer | enthalpy above the lowest of these (kJ/mol) |
| --- | --- |
| NS(=O)(=O)c1nc(C(=O)O)n[nH]1 | 0.0 |
| NS(=O)(=O)c1[nH]nnc1C(=O)O | 40.5 |
| NS(=O)(=O)CC(=O)c1nnon1 | 270.7 |
| NS(=O)(=O)/C(=N\O)c1ncon1 | 298.6 |
| NS(=O)(=O)c1c[nH]nc1[N+](=O)[O-] | 327.8 |
| CS(=O)(=O)c1[nH]nnc1[N+](=O)[O-] | 420.1 |